# Conformers (computed, isolated molecules, atoms numbered as in the SMILES, hydrogens last, ±0.4 kJ/mol)

## OB(O)CC=C=CC(F)F

conformer: shape, relative energy (kJ/mol)
- 1: H11-O1-B2-O3 -2°; O1-B2-O3-H12 179°; O1-B2-C4-C5 152°; B2-C4-C5-C6 89°; C6-C7-C8-F9 123°, 0.00
- 2: H11-O1-B2-O3 0°; O1-B2-O3-H12 -179°; O1-B2-C4-C5 21°; B2-C4-C5-C6 126°; C6-C7-C8-F9 121°, 6.86
- 3: H11-O1-B2-O3 0°; O1-B2-O3-H12 1°; O1-B2-C4-C5 20°; B2-C4-C5-C6 123°; C6-C7-C8-F9 121°, 16.97
- 4: H11-O1-B2-O3 -1°; O1-B2-O3-H12 0°; O1-B2-C4-C5 156°; B2-C4-C5-C6 -126°; C6-C7-C8-F9 119°, 17.13

17
OB(O)CC=C=CC(F)F conformer 1, 0.00 kJ/mol
O -1.274 -1.167 -3.060
B -0.746 -0.832 -1.851
O 0.487 -1.300 -1.525
C -1.590 0.125 -0.909
C -1.299 -0.087 0.550
C -0.361 0.540 1.210
C 0.624 1.137 1.829
C 2.018 0.599 1.791
F 2.864 1.544 1.304
F 2.102 -0.478 0.962
H -0.665 -1.704 -3.572
H 0.802 -1.015 -0.662
H -2.653 0.003 -1.110
H -1.332 1.150 -1.189
H -1.859 -0.854 1.074
H 0.482 2.049 2.394
H 2.398 0.291 2.765

17
OB(O)CC=C=CC(F)F conformer 2, 6.86 kJ/mol
O 1.962 2.010 0.777
B 0.824 2.280 0.085
O 0.222 3.489 0.289
C 0.286 1.212 -0.947
C 0.792 -0.181 -0.695
C 0.024 -1.227 -0.546
C -0.755 -2.264 -0.374
C -1.246 -2.649 0.978
F -2.608 -2.632 1.008
F -0.877 -3.927 1.265
H 2.215 2.738 1.349
H -0.580 3.610 -0.218
H 0.625 1.534 -1.939
H -0.805 1.213 -0.985
H 1.865 -0.315 -0.618
H -1.068 -2.892 -1.199
H -0.876 -1.998 1.768

17
OB(O)CC=C=CC(F)F conformer 3, 16.97 kJ/mol
O 0.889 2.314 -1.310
B 1.119 1.060 -1.799
O 1.169 0.753 -3.128
C 1.377 -0.109 -0.776
C 0.885 0.173 0.616
C 0.038 -0.581 1.265
C -0.830 -1.328 1.899
C -2.293 -1.087 1.774
F -2.914 -2.193 1.277
F -2.842 -0.866 3.001
H 0.761 2.997 -1.968
H 1.042 1.488 -3.728
H 2.461 -0.267 -0.744
H 0.950 -1.037 -1.155
H 1.247 1.070 1.104
H -0.526 -2.147 2.539
H -2.533 -0.241 1.133

17
OB(O)CC=C=CC(F)F conformer 4, 17.13 kJ/mol
O 1.031 -2.889 1.867
B 1.339 -1.998 0.881
O 2.612 -1.669 0.513
C 0.143 -1.343 0.091
C 0.478 -0.022 -0.543
C -0.210 1.074 -0.359
C -0.922 2.158 -0.188
C -2.054 2.485 -1.097
F -3.223 2.543 -0.398
F -1.881 3.720 -1.644
H 1.780 -3.302 2.298
H 3.309 -2.106 1.004
H -0.730 -1.250 0.735
H -0.134 -2.052 -0.698
H 1.359 0.027 -1.173
H -0.725 2.859 0.613
H -2.173 1.765 -1.904

## OB(O)CC=C=Cc1ccc(C(F)(F)F)cc1

- 1: H18-O1-B2-O3 -1°; O1-B2-O3-H19 180°; O1-B2-C4-C5 161°; B2-C4-C5-C6 99°; C6-C7-C8-C9 178°, 0.00
- 2: H18-O1-B2-O3 -1°; O1-B2-O3-H19 -180°; O1-B2-C4-C5 160°; B2-C4-C5-C6 98°; C6-C7-C8-C9 4°, 0.14
- 3: H18-O1-B2-O3 -1°; O1-B2-O3-H19 -180°; O1-B2-C4-C5 170°; B2-C4-C5-C6 106°; C6-C7-C8-C9 6°, 1.90

## OB(O)CC=C=Cc1ccco1

- 1: H13-O1-B2-O3 -180°; O1-B2-O3-H14 1°; O1-B2-C4-C5 28°; B2-C4-C5-C6 -87°; C6-C7-C8-C9 178°, 0.00
- 2: H13-O1-B2-O3 0°; O1-B2-O3-H14 -180°; O1-B2-C4-C5 9°; B2-C4-C5-C6 -110°; C6-C7-C8-C9 0°, 19.72
- 3: H13-O1-B2-O3 -180°; O1-B2-O3-H14 -179°; O1-B2-C4-C5 33°; B2-C4-C5-C6 -88°; C6-C7-C8-C9 13°, 21.86
- 4: H13-O1-B2-O3 -180°; O1-B2-O3-H14 -180°; O1-B2-C4-C5 -162°; B2-C4-C5-C6 -97°; C6-C7-C8-C9 1°, 22.31

## OC=C=CCc1ccc(F)cc1

- 1: H13-O1-C2-C3 0°; C3-C4-C5-C6 116°; C4-C5-C6-C7 111°, 0.00
- 2: H13-O1-C2-C3 -2°; C3-C4-C5-C6 116°; C4-C5-C6-C7 100°, 0.19
- 3: H13-O1-C2-C3 1°; C3-C4-C5-C6 119°; C4-C5-C6-C7 98°, 0.26
- 4: H13-O1-C2-C3 2°; C3-C4-C5-C6 -121°; C4-C5-C6-C7 -99°, 0.27